Distorted molecules, calculated forces (eV/Å, ±0.009) and positions (Å). Atoms in the order of the SMILES, hydrogens last

# C=C(O)/C=C/C(N)=O

Energy above the relaxed shape: 3.981 eV

atom,Fx (eV/Å),Fy (eV/Å),Fz (eV/Å),x (Å),y (Å),z (Å)
C1,-4.879,-4.297,-9.631,-1.874,1.637,-1.488
C2,7.639,-2.307,6.976,-1.119,1.248,-0.618
O3,-3.571,3.559,-0.466,-0.620,2.067,0.386
C4,1.565,-4.250,0.886,-0.325,0.034,-0.489
C5,-2.862,-3.025,-6.830,0.516,-0.360,0.566
C6,0.604,5.961,5.827,1.201,-1.717,0.559
N7,-0.345,-2.089,-1.847,2.019,-1.881,1.775
O8,0.119,-4.757,-3.479,1.006,-2.439,-0.309
H9,-1.001,2.159,-0.154,-2.338,2.483,-1.814
H10,0.077,3.551,2.773,-2.004,0.553,-2.427
H11,2.660,-1.874,1.248,-1.308,2.856,0.245
H12,-0.630,1.382,0.219,-0.353,-0.839,-1.202
H13,1.651,4.879,5.660,0.749,0.257,1.235
H14,-0.553,2.599,0.498,2.397,-2.888,1.811
H15,-0.475,-1.493,-1.682,2.177,-1.166,2.535

# COC[C@@](O)(C#N)CN

Energy above the relaxed shape: 0.235 eV

atom,Fx (eV/Å),Fy (eV/Å),Fz (eV/Å),x (Å),y (Å),z (Å)
C1,-1.833,1.237,0.232,-2.398,1.107,-1.293
O2,1.024,-0.570,1.316,-1.475,0.567,-0.444
C3,-0.506,-0.277,0.897,-0.166,0.589,-0.962
C4,-0.311,0.791,-1.055,0.807,0.127,0.131
O5,-0.387,0.088,0.257,2.080,0.135,-0.481
C6,0.124,-0.882,-0.785,0.759,1.086,1.263
N7,-0.025,0.748,0.919,0.752,1.731,2.211
C8,-1.468,0.297,-0.829,0.489,-1.266,0.642
N9,1.143,-2.355,1.798,1.574,-1.687,1.436
H10,0.791,-0.097,-0.370,-3.397,1.062,-0.798
H11,-0.155,-0.456,-1.022,-2.437,0.559,-2.203
H12,0.199,-0.267,0.060,-2.221,2.173,-1.522
H13,0.423,0.519,-0.270,0.064,1.591,-1.271
H14,0.207,-0.301,-0.508,-0.089,-0.093,-1.792
H15,0.464,-0.216,0.075,2.575,-0.466,0.084
H16,0.085,0.017,-0.073,0.402,-1.912,-0.232
H17,0.029,0.058,0.051,-0.490,-1.261,1.128
H18,0.099,-0.287,-0.594,1.507,-1.298,2.386
H19,0.098,1.949,-0.102,1.570,-2.744,1.540